# Reaction thermochemistry, computed (gas phase, 298.15 K, machine-learned potential, ±3 kJ/mol)

reaction: reaction enthalpy (kJ/mol); Gibbs energy of reaction (kJ/mol)
C[Si](C)(C)CC(N)O → C[Si](C)(C)CC(N)=O + [H][H] (hydrogen): -5.4; -42.7
C[Si](C)(C)CC(N)O + C (methane) → CC[Si](C)(C)C + NCO: 36.0; 24.7
C[Si](C)(C)CC(N)O + C (methane) → CC(N)O + C[Si](C)(C)C: 3.7; 0.0
C[Si](C)(C)CC(N)O + ClCl (chlorine) → C[Si](C)(CCl)CC(N)O + Cl (hydrogen chloride): -111.9; -108.1
NCc1ccncc1Cl + O[N+](=O)[O-] (nitric acid) → NCc1cc([N+](=O)[O-])ncc1Cl + O (water): -116.6; -111.2
NCc1ccncc1Cl + ClCl (chlorine) → NC(Cl)c1ccncc1Cl + Cl (hydrogen chloride): -132.2; -129.2
NCc1ccncc1Cl + ClCl (chlorine) → NCc1ccnc(Cl)c1Cl + Cl (hydrogen chloride): -120.7; -118.8
NCc1ccncc1Cl + C (methane) → CN (methylamine) + Cc1ccncc1Cl: 14.7; 5.6
C=CC(c1ccc(Cl)cc1)S(C)=O + Br (hydrogen bromide) → CC(Br)C(c1ccc(Cl)cc1)S(C)=O: -79.2; -31.8
C=CC(c1ccc(Cl)cc1)S(C)=O + ClCl (chlorine) → C=CC(c1ccc(Cl)c(Cl)c1)S(C)=O + Cl (hydrogen chloride): -112.9; -109.7
C=CC(c1ccc(Cl)cc1)S(C)=O + ClCl (chlorine) → C=CC(c1ccc(Cl)cc1)S(=O)CCl + Cl (hydrogen chloride): -106.7; -103.5
C=CC(c1ccc(Cl)cc1)S(C)=O + ClCl (chlorine) → C=CC(c1ccc(Cl)cc1Cl)S(C)=O + Cl (hydrogen chloride): -121.2; -118.3